Calculated tautomeric equilibria (isolated molecules, 298.15 K, from a machine-learned potential, ±1.5 kJ/mol)

{"tautomer_a": "CN(C)CC(O)=S", "tautomer_b": "CN(C)CC(=O)S", "delta_h_a_to_b_kj_per_mol": -18.5, "delta_g_a_to_b_kj_per_mol": -20.1}
{"tautomer_a": "CN(C)C=C(O)S", "tautomer_b": "CN(C)CC(=O)S", "delta_h_a_to_b_kj_per_mol": -61.8, "delta_g_a_to_b_kj_per_mol": -59.1}
{"tautomer_a": "COCC(O)=S", "tautomer_b": "COCC(=O)S", "delta_h_a_to_b_kj_per_mol": -22.7, "delta_g_a_to_b_kj_per_mol": -22.4}
{"tautomer_a": "COC=C(O)S", "tautomer_b": "COCC(=O)S", "delta_h_a_to_b_kj_per_mol": -62.6, "delta_g_a_to_b_kj_per_mol": -60.3}
{"tautomer_a": "COc1ccc(CC(O)=S)cc1", "tautomer_b": "COc1ccc(CC(=O)S)cc1", "delta_h_a_to_b_kj_per_mol": -18.8, "delta_g_a_to_b_kj_per_mol": -20.0}
{"tautomer_a": "COc1ccc(C=C(O)S)cc1", "tautomer_b": "COc1ccc(CC(=O)S)cc1", "delta_h_a_to_b_kj_per_mol": -60.9, "delta_g_a_to_b_kj_per_mol": -60.3}
{"tautomer_a": "CS(=O)(=O)CC(O)=S", "tautomer_b": "CS(=O)(=O)CC(=O)S", "delta_h_a_to_b_kj_per_mol": -17.2, "delta_g_a_to_b_kj_per_mol": -18.9}
{"tautomer_a": "CS(=O)(=O)C=C(O)S", "tautomer_b": "CS(=O)(=O)CC(=O)S", "delta_h_a_to_b_kj_per_mol": -36.9, "delta_g_a_to_b_kj_per_mol": -37.8}